Reaction enthalpies from bond strengths, computed (gas phase, 298.15 K, bond dissociation enthalpies in kcal/mol, from a machine-learned potential, ±0.5 kcal/mol)

CN(C)c1cscc1C#N + Cl -> CN(C)c1cscc1Cl + C#N: ΔH 16.1 kcal/mol
  broken: C-C in CN(C)c1cscc1C#N 135.7, Cl-H in Cl 103.0
  formed: C-Cl in CN(C)c1cscc1Cl 96.3, C-H in C#N 126.3